# Conformers (computed, isolated molecules, atoms numbered as in the SMILES, hydrogens last, ±0.1 kcal/mol)

## Cc1cccc(CCN(C)C)c1

conformer: shape, energy above the lowest (kcal/mol)
1: C5-C6-C7-C8 -88°; C6-C7-C8-N9 -175°; C7-C8-N9-C10 170°, 0.00
2: C5-C6-C7-C8 -90°; C6-C7-C8-N9 174°; C7-C8-N9-C10 68°, 0.00
3: C5-C6-C7-C8 90°; C6-C7-C8-N9 -172°; C7-C8-N9-C10 171°, 0.02
4: C5-C6-C7-C8 87°; C6-C7-C8-N9 174°; C7-C8-N9-C10 68°, 0.02
5: C5-C6-C7-C8 -78°; C6-C7-C8-N9 68°; C7-C8-N9-C10 74°, 0.70

## C[Si](C)(CS(C)(=O)=O)[C@H]1N[C@H]2CCCC[C@H]12

1: C1-Si2-C4-S5 -139°; Si2-C4-S5-C6 -64°; C1-Si2-C9-N10 -162°; N10 on C11 equatorial; C9 on C16 equatorial, 0.00
2: C1-Si2-C4-S5 168°; Si2-C4-S5-C6 173°; C1-Si2-C9-N10 -62°, 0.08
3: C1-Si2-C4-S5 67°; Si2-C4-S5-C6 87°; C1-Si2-C9-N10 -63°; N10 on C11 equatorial; C9 on C16 equatorial, 0.11
4: C1-Si2-C4-S5 -158°; Si2-C4-S5-C6 -166°; C1-Si2-C9-N10 -46°; N10 on C11 equatorial; C9 on C16 equatorial, 0.70
5: C1-Si2-C4-S5 85°; Si2-C4-S5-C6 -168°; C1-Si2-C9-N10 69°; N10 on C11 equatorial; C9 on C16 equatorial, 1.44

## C[Si](C)(CS(C)(=O)=O)[C@H]1N[C@@H]2CCCC[C@H]21

1: C1-Si2-C4-S5 151°; Si2-C4-S5-C6 168°; C1-Si2-C9-N10 -175°; N10 on C11 equatorial; C9 on C16 equatorial; hydrogen bond N10-H···O8 2.19 Å, 0.00
2: C1-Si2-C4-S5 -171°; Si2-C4-S5-C6 -175°; C1-Si2-C9-N10 -47°; N10 on C11 equatorial; C9 on C16 equatorial, 1.22
3: C1-Si2-C4-S5 -83°; Si2-C4-S5-C6 170°; C1-Si2-C9-N10 75°; N10 on C11 equatorial; C9 on C16 equatorial, 1.23
4: C1-Si2-C4-S5 -71°; Si2-C4-S5-C6 176°; C1-Si2-C9-N10 -43°; N10 on C11 equatorial; C9 on C16 equatorial, 1.56

## O=[N+]([O-])CC(=S)OCCc1ccccc1

1: O1-N2-C4-C5 -103°; N2-C4-C5-S6 -151°; C4-C5-O7-C8 -179°; C5-O7-C8-C9 173°; O7-C8-C9-C10 -65°, 0.00
2: O1-N2-C4-C5 -53°; N2-C4-C5-S6 125°; C4-C5-O7-C8 -180°; C5-O7-C8-C9 -88°; O7-C8-C9-C10 -67°, 0.80
3: O1-N2-C4-C5 58°; N2-C4-C5-S6 -140°; C4-C5-O7-C8 -179°; C5-O7-C8-C9 178°; O7-C8-C9-C10 -180°, 0.98
4: O1-N2-C4-C5 -88°; N2-C4-C5-S6 -117°; C4-C5-O7-C8 -176°; C5-O7-C8-C9 107°; O7-C8-C9-C10 -65°, 1.13